## Bonds broken and formed (calculated, gas phase, 298.15 K, bond dissociation enthalpies in kJ/mol, machine-learned potential, ±2 kJ/mol)

CSc1ccc2c(CO)c[nH]c2c1 + hydrogen chloride, Cl -> chloromethane, CCl + OCc1c[nH]c2cc(S)ccc12: ΔH 24.9 kJ/mol
  broken: C-S in CSc1ccc2c(CO)c[nH]c2c1 270.0, Cl-H in hydrogen chloride, Cl 431.1
  formed: C-Cl in chloromethane, CCl 349.7, S-H in OCc1c[nH]c2cc(S)ccc12 326.5